# Reaction enthalpies from bond strengths, computed (gas phase, 298.15 K, bond dissociation enthalpies in kJ/mol, ±1.8 kJ/mol)

ON=COC(F)(F)F + N → NOC(F)(F)F + C=NO; broken O-C in ON=COC(F)(F)F 434, N-H in N 449; formed O-N in NOC(F)(F)F 279, C-H in C=NO 440; ΔH 883 - 719 = 164 kJ/mol

ON=C[SiH3] + C → C[SiH3] + C=NO; broken Si-C in ON=C[SiH3] 380, C-H in C 438; formed Si-C in C[SiH3] 372, C-H in C=NO 440; ΔH 818 - 812 = 6 kJ/mol